## Conformers, calculated (gas phase, atoms numbered as in the SMILES, hydrogens last, machine-learned potential, ±0.1 kcal/mol)

### CCC(=O)CCC(=O)Cl

{"conformer": "1", "shape": "C1-C2-C3-O4 7°; C2-C3-C5-C6 -156°; C3-C5-C6-C7 67°; C5-C6-C7-O8 2°", "relative_energy_kcal_per_mol": 0.00}
{"conformer": "2", "shape": "C1-C2-C3-O4 5°; C2-C3-C5-C6 -166°; C3-C5-C6-C7 69°; C5-C6-C7-O8 6°", "relative_energy_kcal_per_mol": 0.01}
{"conformer": "3", "shape": "C1-C2-C3-O4 -91°; C2-C3-C5-C6 -164°; C3-C5-C6-C7 69°; C5-C6-C7-O8 7°", "relative_energy_kcal_per_mol": 0.85}
{"conformer": "4", "shape": "C1-C2-C3-O4 0°; C2-C3-C5-C6 -179°; C3-C5-C6-C7 180°; C5-C6-C7-O8 -1°", "relative_energy_kcal_per_mol": 0.90}
{"conformer": "5", "shape": "C1-C2-C3-O4 -128°; C2-C3-C5-C6 162°; C3-C5-C6-C7 -68°; C5-C6-C7-O8 -5°", "relative_energy_kcal_per_mol": 1.30}

### CNc1nnc(Sc2cnc(CCO)s2)s1

{"conformer": "1", "shape": "C1-N2-C3-N4 -12°; N5-C6-S7-C8 105°; C6-S7-C8-C9 -88°; N10-C11-C12-C13 -22°; C11-C12-C13-O14 66°; hydrogen bond O14-H···N10 2.09 Å", "relative_energy_kcal_per_mol": 0.00}
{"conformer": "2", "shape": "C1-N2-C3-N4 -158°; N5-C6-S7-C8 0°; C6-S7-C8-C9 -103°; N10-C11-C12-C13 -32°; C11-C12-C13-O14 68°; hydrogen bond O14-H···N10 2.08 Å", "relative_energy_kcal_per_mol": 0.17}
{"conformer": "3", "shape": "C1-N2-C3-N4 -157°; N5-C6-S7-C8 6°; C6-S7-C8-C9 -105°; N10-C11-C12-C13 -32°; C11-C12-C13-O14 67°; hydrogen bond O14-H···N10 2.07 Å", "relative_energy_kcal_per_mol": 0.18}
{"conformer": "4", "shape": "C1-N2-C3-N4 -157°; N5-C6-S7-C8 -5°; C6-S7-C8-C9 -107°; N10-C11-C12-C13 -34°; C11-C12-C13-O14 67°; hydrogen bond O14-H···N10 2.07 Å", "relative_energy_kcal_per_mol": 0.20}
{"conformer": "5", "shape": "C1-N2-C3-N4 11°; N5-C6-S7-C8 57°; C6-S7-C8-C9 -99°; N10-C11-C12-C13 33°; C11-C12-C13-O14 -67°; hydrogen bond O14-H···N10 2.07 Å", "relative_energy_kcal_per_mol": 0.38}

### C=C/C(COc1ccccc1)=N/C

{"conformer": "1", "shape": "C1-C2-C3-C4 1°; C2-C3-C4-O5 137°; C3-C4-O5-C6 -68°; C4-O5-C6-C7 -3°", "relative_energy_kcal_per_mol": 0.00}
{"conformer": "2", "shape": "C1-C2-C3-C4 8°; C2-C3-C4-O5 -111°; C3-C4-O5-C6 -176°; C4-O5-C6-C7 -1°", "relative_energy_kcal_per_mol": 0.12}
{"conformer": "3", "shape": "C1-C2-C3-C4 5°; C2-C3-C4-O5 -86°; C3-C4-O5-C6 179°; C4-O5-C6-C7 1°", "relative_energy_kcal_per_mol": 0.29}
{"conformer": "4", "shape": "C1-C2-C3-C4 -6°; C2-C3-C4-O5 103°; C3-C4-O5-C6 177°; C4-O5-C6-C7 2°", "relative_energy_kcal_per_mol": 0.45}
{"conformer": "5", "shape": "C1-C2-C3-C4 174°; C2-C3-C4-O5 -17°; C3-C4-O5-C6 -74°; C4-O5-C6-C7 4°", "relative_energy_kcal_per_mol": 0.90}

### C=C/C(COc1ccccc1)=N\C

{"conformer": "1", "shape": "C1-C2-C3-C4 -5°; C2-C3-C4-O5 -52°; C3-C4-O5-C6 -70°; C4-O5-C6-C7 177°", "relative_energy_kcal_per_mol": 0.00}
{"conformer": "2", "shape": "C1-C2-C3-C4 -2°; C2-C3-C4-O5 -63°; C3-C4-O5-C6 178°; C4-O5-C6-C7 -178°", "relative_energy_kcal_per_mol": 0.93}
{"conformer": "3", "shape": "C1-C2-C3-C4 -1°; C2-C3-C4-O5 -61°; C3-C4-O5-C6 174°; C4-O5-C6-C7 -175°", "relative_energy_kcal_per_mol": 0.97}
{"conformer": "4", "shape": "C1-C2-C3-C4 136°; C2-C3-C4-O5 -43°; C3-C4-O5-C6 -70°; C4-O5-C6-C7 -4°", "relative_energy_kcal_per_mol": 1.39}

### NNc1cccc(N)c1C(=O)NC(=O)COC(F)(F)F

{"conformer": "1", "shape": "H21-N1-N2-C3 -170°; N1-N2-C3-C4 -100°; C6-C7-N8-H27 -154°; C7-C9-C10-O11 -35°; C9-C10-N12-C13 175°; hydrogen bond N8-H···O11 1.97 Å", "relative_energy_kcal_per_mol": 0.00}
{"conformer": "2", "shape": "H21-N1-N2-C3 -109°; N1-N2-C3-C4 -16°; C6-C7-N8-H27 -5°; C7-C9-C10-O11 -161°; C9-C10-N12-C13 178°; hydrogen bond N2-H···O11 1.81 Å", "relative_energy_kcal_per_mol": 1.08}
{"conformer": "3", "shape": "H21-N1-N2-C3 -37°; N1-N2-C3-C4 -13°; C6-C7-N8-H27 15°; C7-C9-C10-O11 31°; C9-C10-N12-C13 177°; hydrogen bond N8-H···O11 1.93 Å", "relative_energy_kcal_per_mol": 1.54}
{"conformer": "4", "shape": "H21-N1-N2-C3 -104°; N1-N2-C3-C4 -12°; C6-C7-N8-H27 6°; C7-C9-C10-O11 153°; C9-C10-N12-C13 -173°; hydrogen bond N2-H···O11 1.87 Å", "relative_energy_kcal_per_mol": 1.75}
{"conformer": "5", "shape": "H21-N1-N2-C3 70°; N1-N2-C3-C4 -9°; C6-C7-N8-H27 5°; C7-C9-C10-O11 156°; C9-C10-N12-C13 -170°; hydrogen bond N2-H···O11 1.88 Å", "relative_energy_kcal_per_mol": 2.33}

### CC(=O)N[C@]1(C)CC[C@](C(=O)O)([N+](=O)[O-])CC[C@H]1C[C@@H]1CCCS1

{"conformer": "1", "shape": "C1-C2-N4-C5 -180°; C2-N4-C5-C6 56°; C8-C9-C10-O11 29°; C9-C10-O12-H36 -178°; C8-C9-N13-O14 -133°", "relative_energy_kcal_per_mol": 0.00}
{"conformer": "2", "shape": "C1-C2-N4-C5 180°; C2-N4-C5-C6 56°; C8-C9-C10-O11 -91°; C9-C10-O12-H36 -176°; C8-C9-N13-O14 -176°", "relative_energy_kcal_per_mol": 0.72}
{"conformer": "3", "shape": "C1-C2-N4-C5 180°; C2-N4-C5-C6 -59°; C8-C9-C10-O11 22°; C9-C10-O12-H36 -178°; C8-C9-N13-O14 -117°", "relative_energy_kcal_per_mol": 0.94}
{"conformer": "4", "shape": "C1-C2-N4-C5 177°; C2-N4-C5-C6 178°; C8-C9-C10-O11 -79°; C9-C10-O12-H36 -176°; C8-C9-N13-O14 179°", "relative_energy_kcal_per_mol": 1.29}
{"conformer": "5", "shape": "C1-C2-N4-C5 173°; C2-N4-C5-C6 55°; C8-C9-C10-O11 114°; C9-C10-O12-H36 180°; C8-C9-N13-O14 -19°", "relative_energy_kcal_per_mol": 2.52}